Calculated conformers (isolated molecules, atoms numbered as in the SMILES, hydrogens last, machine-learned potential, ±0.1 kcal/mol)

C#CC/C(=C\C=C)C(=O)NC(C)=O:

| conformer | shape | energy above the lowest (kcal/mol) |
| --- | --- | --- |
| 1 | C2-C3-C4-C5 -107°; C4-C5-C6-C7 -179°; C3-C4-C8-O9 161°; C4-C8-N10-C11 178°; C8-N10-C11-C12 -8° | 0.00 |
| 2 | C2-C3-C4-C5 -99°; C4-C5-C6-C7 -177°; C3-C4-C8-O9 28°; C4-C8-N10-C11 -175°; C8-N10-C11-C12 4° | 0.34 |
| 3 | C2-C3-C4-C5 69°; C4-C5-C6-C7 -180°; C3-C4-C8-O9 19°; C4-C8-N10-C11 -173°; C8-N10-C11-C12 5° | 0.85 |
| 4 | C2-C3-C4-C5 99°; C4-C5-C6-C7 -39°; C3-C4-C8-O9 -29°; C4-C8-N10-C11 176°; C8-N10-C11-C12 -4° | 2.32 |

C#CC/C(=C/C=C)C(=O)OC(F)(F)F:

| conformer | shape | energy above the lowest (kcal/mol) |
| --- | --- | --- |
| 1 | C2-C3-C4-C5 0°; C4-C5-C6-C7 180°; C3-C4-C8-O9 -178°; C4-C8-O10-C11 -180°; C8-O10-C11-F12 61° | 0.00 |
| 2 | C2-C3-C4-C5 -2°; C4-C5-C6-C7 180°; C3-C4-C8-O9 2°; C4-C8-O10-C11 -180°; C8-O10-C11-F12 -62° | 0.54 |
| 3 | C2-C3-C4-C5 -116°; C4-C5-C6-C7 180°; C3-C4-C8-O9 -161°; C4-C8-O10-C11 -177°; C8-O10-C11-F12 60° | 0.90 |
| 4 | C2-C3-C4-C5 111°; C4-C5-C6-C7 -180°; C3-C4-C8-O9 -17°; C4-C8-O10-C11 180°; C8-O10-C11-F12 -179° | 2.03 |

C#CC/C(=C/C=C)C(=O)[N+](=O)[O-]:

| conformer | shape | energy above the lowest (kcal/mol) |
| --- | --- | --- |
| 1 | C2-C3-C4-C5 1°; C4-C5-C6-C7 180°; C3-C4-C8-O9 178°; C4-C8-N10-O11 93° | 0.00 |
| 2 | C2-C3-C4-C5 -132°; C4-C5-C6-C7 180°; C3-C4-C8-O9 -151°; C4-C8-N10-O11 41° | 0.69 |

C#CC/C(=C\C=C)C(=O)[N+](=O)[O-]:

| conformer | shape | energy above the lowest (kcal/mol) |
| --- | --- | --- |
| 1 | C2-C3-C4-C5 -72°; C4-C5-C6-C7 -178°; C3-C4-C8-O9 1°; C4-C8-N10-O11 91° | 0.00 |
| 2 | C2-C3-C4-C5 129°; C4-C5-C6-C7 179°; C3-C4-C8-O9 164°; C4-C8-N10-O11 -47° | 1.59 |
| 3 | C2-C3-C4-C5 -74°; C4-C5-C6-C7 -179°; C3-C4-C8-O9 -178°; C4-C8-N10-O11 -92° | 2.00 |
| 4 | C2-C3-C4-C5 -136°; C4-C5-C6-C7 -41°; C3-C4-C8-O9 -154°; C4-C8-N10-O11 -145° | 4.47 |

C#CC/C(=C/C=C)C(=O)c1ccc(C#N)cc1:

| conformer | shape | energy above the lowest (kcal/mol) |
| --- | --- | --- |
| 1 | C2-C3-C4-C5 4°; C4-C5-C6-C7 179°; C3-C4-C8-O9 -42°; C4-C8-C10-C11 163° | 0.00 |
| 2 | C2-C3-C4-C5 117°; C4-C5-C6-C7 180°; C3-C4-C8-O9 -52°; C4-C8-C10-C11 -18° | 0.27 |
| 3 | C2-C3-C4-C5 -128°; C4-C5-C6-C7 179°; C3-C4-C8-O9 -130°; C4-C8-C10-C11 32° | 1.92 |

C#CC/C(=C\C=C)C(=O)c1ccc(C#N)cc1:

| conformer | shape | energy above the lowest (kcal/mol) |
| --- | --- | --- |
| 1 | C2-C3-C4-C5 79°; C4-C5-C6-C7 177°; C3-C4-C8-O9 -24°; C4-C8-C10-C11 147° | 0.00 |
| 2 | C2-C3-C4-C5 -92°; C4-C5-C6-C7 -178°; C3-C4-C8-O9 25°; C4-C8-C10-C11 37° | 0.07 |
| 3 | C2-C3-C4-C5 69°; C4-C5-C6-C7 -180°; C3-C4-C8-O9 16°; C4-C8-C10-C11 42° | 0.59 |
| 4 | C2-C3-C4-C5 128°; C4-C5-C6-C7 179°; C3-C4-C8-O9 143°; C4-C8-C10-C11 146° | 2.96 |